Conformers (calculated, gas phase, atoms numbered as in the SMILES, hydrogens last, ±0.1 kcal/mol)

**NC(=O)[C@@H](Oc1conn1)c1cncnn1**

| conformer | shape | relative energy (kcal/mol) |
| --- | --- | --- |
| 1 | H17-N1-C2-O3 -166°; N1-C2-C4-O5 176°; C2-C4-O5-C6 -67°; C4-O5-C6-C7 158°; C2-C4-C11-C12 -110°; hydrogen bond N1-H···N16 2.24 Å | 0.00 |
| 2 | H17-N1-C2-O3 176°; N1-C2-C4-O5 17°; C2-C4-O5-C6 -158°; C4-O5-C6-C7 -9°; C2-C4-C11-C12 -46° | 0.16 |
| 3 | H17-N1-C2-O3 0°; N1-C2-C4-O5 -6°; C2-C4-O5-C6 -174°; C4-O5-C6-C7 -160°; C2-C4-C11-C12 73° | 0.63 |

**CC(=O)[C@@H]1CCC[C@H](C=O)O1**

| conformer | shape | relative energy (kcal/mol) |
| --- | --- | --- |
| 1 | C1-C2-C4-C5 110°; C7-C8-C9-O10 48°; C2 on C4 equatorial; C9 on C8 equatorial | 0.00 |
| 2 | C1-C2-C4-C5 114°; C7-C8-C9-O10 -122°; C2 on C4 equatorial; C9 on C8 equatorial | 1.63 |
| 3 | C1-C2-C4-C5 -61°; C7-C8-C9-O10 52°; C2 on C4 equatorial; C9 on C8 equatorial | 2.88 |

**CC/C=C/C(=O)CC(=O)OC**

| conformer | shape | relative energy (kcal/mol) |
| --- | --- | --- |
| 1 | C1-C2-C3-C4 120°; C3-C4-C5-O6 174°; C4-C5-C7-C8 -63°; C5-C7-C8-O9 122°; C7-C8-O10-C11 179° | 0.00 |
| 2 | C1-C2-C3-C4 0°; C3-C4-C5-O6 -180°; C4-C5-C7-C8 180°; C5-C7-C8-O9 -97°; C7-C8-O10-C11 -175° | 0.42 |
| 3 | C1-C2-C3-C4 121°; C3-C4-C5-O6 -179°; C4-C5-C7-C8 178°; C5-C7-C8-O9 98°; C7-C8-O10-C11 175° | 0.49 |
| 4 | C1-C2-C3-C4 0°; C3-C4-C5-O6 4°; C4-C5-C7-C8 53°; C5-C7-C8-O9 -96°; C7-C8-O10-C11 -177° | 0.55 |
| 5 | C1-C2-C3-C4 121°; C3-C4-C5-O6 2°; C4-C5-C7-C8 -58°; C5-C7-C8-O9 81°; C7-C8-O10-C11 178° | 0.70 |